Calculated isomers (gas phase, 298.15 K):

C8H16N8O3S (±0.3 kcal/mol)

| isomer | enthalpy above the lowest of these (kcal/mol) |
| --- | --- |
| NS(=O)(=O)[C@@H]1NCCCC[C@@H](NC(=O)n2cnnn2)N1 | 0.0 |
| NS(=O)(=O)[C@@H]1NCCCC[C@H](NC(=O)n2cnnn2)N1 | 0.5 |

C12H22N2O (±0.2 kcal/mol)

| isomer | enthalpy above the lowest of these (kcal/mol) |
| --- | --- |
| NC(=O)[C@@H]1CCC[C@H]2NCCCC[C@H]2C1 | 0.0 |
| NC(=O)[C@@H]1CCC[C@@H]2NCCCC[C@@H]2C1 | 1.3 |
| NC(=O)[C@@H]1CCC[C@@H]2NCCCC[C@H]2C1 | 1.6 |
| NC(=O)[C@@H]1CCC[C@H]2NCCCC[C@@H]2C1 | 1.6 |

C11H12N2O4 (±0.7 kcal/mol)

| isomer | enthalpy above the lowest of these (kcal/mol) |
| --- | --- |
| CC(=O)NCC(=O)Nc1cccc(C(=O)O)c1 | 0.0 |
| CC(=O)N[C@@H](NC(=O)c1ccccc1)C(=O)O | 1.4 |
| COC(=O)CC(=O)Nc1cccc(C(N)=O)c1 | 8.1 |
| Nc1ccc(/C=N/OC(=O)CCC(=O)O)cc1 | 50.8 |
| NC(=O)C[C@@H](CC=O)c1ccc([N+](=O)[O-])cc1 | 91.3 |
| C=C[C@@H](N)OC(=O)Cc1ccc([N+](=O)[O-])cc1 | 105.2 |
| CO[C@@](O)(CCC#N)c1ccc([N+](=O)[O-])cc1 | 110.2 |
| N=C(Cc1ccc([N+](=O)[O-])cc1)OC[C@@H]1CO1 | 136.3 |